**Conformers of CO[C@@H]1CO[C@@H]2[C@@H]([C@@H](F)[C@@H]1Cl)[C@@H](C)CC[C@@H]2Cl, calculated (isolated molecules, atoms numbered as in the SMILES, hydrogens last, from a machine-learned potential, ±0.4 kJ/mol)**

conformer  shape                                                                                             energy above the lowest (kJ/mol)
1          C1-O2-C3-C4 -168°; O5 on C6 equatorial; C8 on C7 equatorial; C13 on C12 axial; Cl17 on C16 axial  0.00
2          C1-O2-C3-C4 80°; O5 on C6 equatorial; C8 on C7 equatorial; C13 on C12 axial; Cl17 on C16 axial    5.42
3          C1-O2-C3-C4 -152°                                                                                 9.18
4          C1-O2-C3-C4 -91°                                                                                  10.84
5          C1-O2-C3-C4 -155°                                                                                 16.86